Calculated conformers of NC/C(=N/O)c1ccncc1[C@@H](O)[C@@H]1CCCCN1 (gas phase, atoms numbered as in the SMILES, hydrogens last, from a machine-learned potential, ±0.1 kcal/mol):

conformer: shape | energy above the lowest (kcal/mol)
- 1: H20-N1-C2-C3 180°; N1-C2-C3-N4 145°; C3-N4-O5-H24 -177°; C2-C3-C6-C7 -75°; C10-C11-C12-O13 144°; C12 on C14 equatorial; hydrogen bond N1-H···O13 2.20 Å | 0.00
- 2: H20-N1-C2-C3 -59°; N1-C2-C3-N4 -3°; C3-N4-O5-H24 -175°; C2-C3-C6-C7 98°; C10-C11-C12-O13 -64°; C12 on C14 equatorial | 0.12
- 3: H20-N1-C2-C3 -63°; N1-C2-C3-N4 -41°; C3-N4-O5-H24 179°; C2-C3-C6-C7 81°; C10-C11-C12-O13 -99°; C12 on C14 equatorial | 1.45
- 4: H20-N1-C2-C3 56°; N1-C2-C3-N4 -6°; C3-N4-O5-H24 177°; C2-C3-C6-C7 92°; C10-C11-C12-O13 -22°; hydrogen bond O13-H···N19 2.08 Å | 2.12
- 5: H20-N1-C2-C3 165°; N1-C2-C3-N4 -132°; C3-N4-O5-H24 -180°; C2-C3-C6-C7 77°; C10-C11-C12-O13 -79°; hydrogen bond O13-H···N1 2.03 Å | 2.48